Reaction energies (calculated, isolated molecules, 298.15 K, ±0.6 kcal/mol)

reaction	heat of reaction (kcal/mol)	ΔG (kcal/mol)
OCc1ccc2ccc(S)cc2n1 + C ⇌ CO + Cc1ccc2ccc(S)cc2n1	7.0	4.3
OCc1ccc2ccc(S)cc2n1 + O[N+](=O)[O-] ⇌ O=[N+]([O-])c1cc(CO)nc2cc(S)ccc12 + O	-24.5	-23.2
OOCc1ccncc1 + C ⇌ COO + Cc1ccncc1	3.6	0.8
OOCc1ccncc1 + O[N+](=O)[O-] ⇌ O=[N+]([O-])c1cnccc1COO + O	-27.5	-25.5
CSC1CCC(O)C1 + OO ⇌ CS(=O)C1CCC(O)C1 + O	-57.1	-54.7
CSC1CCC(O)C1 + ClCl ⇌ CSC1(Cl)CCC(O)C1 + Cl	-31.7	-30.8
CS(=O)(=O)C(N)C(=O)OCC(N)=O + C ⇌ CC(N)S(C)(=O)=O + NC(=O)COC=O	8.0	4.4
CS(=O)(=O)C(N)C(=O)OCC(N)=O + O ⇌ CS(=O)(=O)C(N)C(=O)OCC(=O)O + N	4.9	5.0
C=C(C)C(N)(C#N)CC + O ⇌ C=C(C)C(N)(CC)C(N)=O	-19.1	-7.1
C=C(C)C(N)(C#N)CC + Br ⇌ CCC(N)(C#N)C(C)(C)Br	-17.0	-5.6
COC(=O)C(C)(C)CF + C ⇌ CCF + COC(=O)C(C)C	3.5	0.9
COC(=O)C(C)(C)CF + C ⇌ CC(C)CF + COC(C)=O	3.2	0.1
COC1CCC(N)C1 + ClCl ⇌ COC1CCC(N)(Cl)C1 + Cl	-37.2	-36.5
COC1CCC(N)C1 + ClCl ⇌ COC1CC(N)C(Cl)C1 + Cl	-31.9	-31.4